Calculated bonds broken and formed (gas phase, 298.15 K, bond dissociation enthalpies in kcal/mol, ±0.6 kcal/mol):

C#CCC(C=C)CCC=C + methane, C -> propene, C=CC + C#CCCCCC=C
Broken: C-C in C#CCC(C=C)CCC=C 100.2, C-H in methane, C 104.7
Formed: C-C in propene, C=CC 101.1, C-H in C#CCCCCC=C 99.9
ΔH = 204.9 - 201.0 = 3.9 kcal/mol

N#CC(CO)NC(=O)c1ccccc1 + hydrogen, [H][H] -> CC(C#N)NC(=O)c1ccccc1 + water, O
Broken: C-O in N#CC(CO)NC(=O)c1ccccc1 97.3, H-H in hydrogen, [H][H] 104.1
Formed: C-H in CC(C#N)NC(=O)c1ccccc1 103.9, O-H in water, O 118.6
ΔH = 201.4 - 222.5 = -21.1 kcal/mol